Reaction thermochemistry, computed (isolated molecules, 298.15 K, ±3 kJ/mol)

reaction: ΔH (kJ/mol)
CN=NCO + ClCl (chlorine) = OCN=NCCl + Cl (hydrogen chloride): -107.6
C=CCSC=CC(=O)O + O (water) = O=C(O)C=CSCCCO: -40.4
CCc1nc(CN)cs1 + C (methane) = CCc1nc(C)cs1 + CN (methylamine): 18.3
C#CCCC(OC)OC + C (methane) = C#CCCC + COCOC: 28.5
CCC(C)F + ClCl (chlorine) = CCC(F)CCl + Cl (hydrogen chloride): -111.9
C#CCCS(=O)(=O)C=C + C (methane) = C#CCC (ethylacetylene) + C=CS(C)(=O)=O: 9.8
CC(=O)NCSCBr + OO (hydrogen peroxide) = CC(=O)NCS(=O)CBr + O (water): -210.2
CC(=O)OOCCCO + ClCl (chlorine) = CC(=O)OOCC(Cl)CO + Cl (hydrogen chloride): -121.8
CCCC#CBr + [H][H] (hydrogen) = CCCC=CBr: -197.8
Cc1cncc(O)c1 + O[N+](=O)[O-] (nitric acid) = Cc1cnc([N+](=O)[O-])c(O)c1 + O (water): -139.8
COCOC(=O)NCF + ClCl (chlorine) = COCOC(=O)NC(F)Cl + Cl (hydrogen chloride): -120.0
C=C(C)C1OCOO1 + Br (hydrogen bromide) = CC(CBr)C1OCOO1: -67.3